# Computed electron affinities of radicals (isolated molecules, 298.15 K, ±0.4 kcal/mol)

radical: anion | electron affinity (kcal/mol)
[S]c1ncsn1: [S-]c1ncsn1 | 66.3